Calculated geometry and vibrations (gas phase, Å, at the energy minimum)

**O=C(O)C[C@H]1CCC=C1[C@@H]1CO1, C9H12O3**

Frequencies (harmonic, cm-1): 60, 88, 107, 134, 158, 180, 207, 275, 329, 375, 444, 474, 583, 592, 649, 690, 744, 771, 792, 797, 835, 863, 892, 910, 930, 948, 983, 1010, 1021, 1074, 1084, 1109, 1157, 1171, 1175, 1188, 1204, 1253, 1276, 1280, 1287, 1298, 1332, 1341, 1365, 1395, 1412, 1427, 1485, 1494, 1505, 1530, 1697, 1825, 3034, 3048, 3065, 3068, 3089, 3118, 3122, 3126, 3157, 3188, 3214, 3642
Zero-point energy: 125.9 kcal/mol
Entropy at 298.15 K (vibrations below 60 cm^-1 counted as 60): 430.4 J/(mol K)
Rotational constants (GHz): 1.263, 0.931, 0.694

24
C9H12O3
O -0.14 2.55 1.56
C -0.00 1.36 1.66
O 1.14 0.83 2.14
C -1.06 0.36 1.24
C -0.94 -0.01 -0.25
C -1.17 1.20 -1.20
C 0.22 1.61 -1.74
C 1.06 0.40 -1.44
C 0.45 -0.48 -0.65
C 1.09 -1.70 -0.14
C 0.35 -2.75 0.56
O 1.17 -1.85 1.30
H 1.11 -0.13 2.06
H -1.00 -0.54 1.85
H -2.03 0.82 1.41
H -1.68 -0.79 -0.45
H -1.67 2.02 -0.69
H -1.80 0.88 -2.03
H 0.61 2.48 -1.21
H 0.19 1.85 -2.80
H 2.08 0.29 -1.80
H 2.01 -1.98 -0.64
H -0.71 -2.64 0.72
H 0.72 -3.77 0.54

**CS(=O)(=O)c1cccc2cc(C(N)=O)[nH]c12, C10H10N2O3S**

Frequencies (harmonic, cm-1): 38, 49, 95, 98, 102, 180, 213, 221, 266, 276, 293, 298, 314, 343, 375, 440, 461, 507, 536, 552, 557, 586, 605, 614, 641, 671, 705, 748, 767, 779, 802, 826, 872, 935, 957, 976, 986, 987, 990, 1074, 1098, 1136, 1157, 1182, 1211, 1240, 1307, 1339, 1351, 1353, 1377, 1413, 1456, 1461, 1462, 1476, 1529, 1574, 1619, 1632, 1658, 1755, 3057, 3163, 3174, 3188, 3200, 3212, 3248, 3606, 3611, 3741
Zero-point energy: 122.5 kcal/mol
Entropy at 298.15 K (vibrations below 60 cm^-1 counted as 60): 498.4 J/(mol K)
Rotational constants (GHz): 0.799, 0.354, 0.260

26
C10H10N2O3S
C -1.97 1.79 2.14
S -2.37 0.22 1.43
O -3.78 0.18 1.22
O -1.72 -0.78 2.23
C -1.56 0.25 -0.13
C -2.22 0.71 -1.25
C -1.56 0.79 -2.49
C -0.24 0.42 -2.61
C 0.45 -0.06 -1.49
C 1.78 -0.53 -1.26
C 1.85 -0.87 0.07
C 2.94 -1.42 0.90
N 4.09 -1.75 0.25
O 2.81 -1.53 2.11
N 0.65 -0.63 0.68
C -0.22 -0.14 -0.25
H -0.89 1.89 2.20
H -2.41 1.80 3.13
H -2.40 2.58 1.52
H -3.26 0.99 -1.16
H -2.11 1.14 -3.35
H 0.26 0.49 -3.57
H 2.57 -0.59 -1.99
H 4.79 -2.22 0.79
H 4.09 -1.86 -0.74
H 0.43 -0.88 1.63

**CCO[C@]1(OCCCc2ccnc3c2CS[C@H]2CCCC[C@H]32)CO1, C19H27NO3S**

Frequencies (harmonic, cm-1): 13, 20, 35, 37, 53, 74, 76, 87, 109, 130, 158, 173, 185, 199, 221, 243, 251, 270, 294, 313, 324, 345, 350, 365, 376, 392, 393, 446, 453, 488, 492, 509, 514, 528, 543, 619, 630, 638, 715, 767, 778, 789, 795, 813, 825, 832, 844, 856, 869, 872, 879, 894, 900, 910, 927, 963, 972, 976, 988, 1003, 1037, 1049, 1064, 1069, 1079, 1091, 1102, 1104, 1111, 1123, 1126, 1127, 1150, 1152, 1172, 1189, 1192, 1200, 1208, 1232, 1237, 1240, 1254, 1259, 1265, 1278, 1284, 1301, 1307, 1308, 1310, 1323, 1332, 1362, 1372, 1375, 1378, 1388, 1388, 1393, 1398, 1414, 1434, 1442, 1442, 1465, 1481, 1490, 1492, 1493, 1495, 1498, 1507, 1508, 1509, 1518, 1532, 1542, 1610, 1628, 2991, 3002, 3016, 3021, 3024, 3024, 3027, 3028, 3041, 3043, 3050, 3057, 3070, 3078, 3080, 3084, 3091, 3092, 3108, 3122, 3126, 3128, 3130, 3137, 3160, 3192, 3232
Zero-point energy: 275.2 kcal/mol
Entropy at 298.15 K (vibrations below 60 cm^-1 counted as 60): 662.5 J/(mol K)
Rotational constants (GHz): 0.482, 0.104, 0.093

51
C19H27NO3S
C -3.54 3.31 -0.81
C -2.10 3.76 -0.82
O -1.82 4.33 0.46
C -0.54 4.79 0.57
O 0.44 3.82 0.52
C 0.24 2.78 1.48
C 1.55 2.08 1.72
C 2.20 1.51 0.44
C 1.29 0.57 -0.31
C 0.55 1.06 -1.38
C -0.34 0.21 -2.02
N -0.51 -1.06 -1.68
C 0.23 -1.56 -0.67
C 1.14 -0.78 0.05
C 1.98 -1.34 1.18
S 1.22 -2.72 2.05
C 0.94 -3.70 0.56
C 0.47 -5.10 0.93
C 0.27 -5.95 -0.31
C -0.69 -5.27 -1.29
C -0.23 -3.86 -1.63
C -0.07 -3.02 -0.36
C -0.31 6.03 1.29
O -0.19 5.92 -0.16
H -4.20 4.15 -0.63
H -3.70 2.57 -0.03
H -3.80 2.86 -1.77
H -1.92 4.51 -1.59
H -1.43 2.91 -1.00
H -0.52 2.09 1.11
H -0.13 3.21 2.42
H 2.25 2.77 2.18
H 1.37 1.28 2.44
H 3.13 1.02 0.70
H 2.45 2.35 -0.21
H 0.65 2.09 -1.68
H -0.94 0.57 -2.85
H 2.95 -1.66 0.79
H 2.17 -0.58 1.93
H 1.90 -3.77 0.04
H -0.47 -5.02 1.49
H 1.20 -5.56 1.60
H -0.11 -6.94 -0.03
H 1.23 -6.10 -0.81
H -1.69 -5.22 -0.84
H -0.78 -5.87 -2.20
H -0.94 -3.37 -2.30
H 0.73 -3.90 -2.15
H -1.04 -3.02 0.16
H -1.16 6.61 1.62
H 0.63 6.18 1.80

**CSc1ccnc(Oc2ccccc2)n1, C11H10N2OS**

Frequencies (harmonic, cm-1): 17, 34, 53, 80, 149, 152, 173, 194, 245, 328, 369, 409, 419, 435, 455, 497, 612, 623, 654, 665, 703, 705, 744, 785, 799, 825, 844, 856, 924, 966, 981, 982, 992, 1002, 1004, 1009, 1022, 1043, 1091, 1118, 1171, 1180, 1202, 1232, 1262, 1318, 1345, 1346, 1358, 1412, 1461, 1464, 1478, 1489, 1530, 1593, 1613, 1645, 1648, 3062, 3162, 3166, 3183, 3185, 3193, 3203, 3209, 3214, 3222
Zero-point energy: 119.4 kcal/mol
Entropy at 298.15 K (vibrations below 60 cm^-1 counted as 60): 480.0 J/(mol K)
Rotational constants (GHz): 0.865, 0.406, 0.306

25
C11H10N2OS
C -1.60 1.13 1.94
S -0.38 0.80 3.22
C 0.88 0.04 2.28
C 2.06 -0.38 2.91
C 3.00 -0.97 2.09
N 2.83 -1.15 0.78
C 1.68 -0.71 0.31
O 1.52 -0.90 -1.02
C 0.32 -0.46 -1.58
C -0.75 -1.34 -1.67
C -1.92 -0.92 -2.27
C -2.02 0.37 -2.79
C -0.93 1.24 -2.70
C 0.25 0.82 -2.09
N 0.69 -0.13 0.98
H -1.93 0.21 1.49
H -2.43 1.62 2.45
H -1.18 1.78 1.18
H 2.22 -0.24 3.97
H 3.94 -1.32 2.50
H -0.65 -2.34 -1.26
H -2.76 -1.59 -2.35
H -2.93 0.70 -3.26
H -1.00 2.24 -3.11
H 1.10 1.48 -2.01